# Conformers, computed (isolated molecules, atoms numbered as in the SMILES, hydrogens last, ±0.4 kJ/mol)

## C(=C/C=C/[C@H]1CO1)/C=C/Oc1ccccc1

| conformer | shape | relative energy (kJ/mol) |
| --- | --- | --- |
| 1 | C1-C2-C3-C4 179°; C3-C4-C5-C6 153°; C2-C1-C8-C9 -180°; C8-C9-O10-C11 -3°; C9-O10-C11-C12 -83° | 0.00 |
| 2 | C1-C2-C3-C4 -180°; C3-C4-C5-C6 -68°; C2-C1-C8-C9 -180°; C8-C9-O10-C11 -153°; C9-O10-C11-C12 29° | 1.03 |
| 3 | C1-C2-C3-C4 179°; C3-C4-C5-C6 -67°; C2-C1-C8-C9 -179°; C8-C9-O10-C11 1°; C9-O10-C11-C12 92° | 2.36 |
| 4 | C1-C2-C3-C4 -179°; C3-C4-C5-C6 -65°; C2-C1-C8-C9 178°; C8-C9-O10-C11 0°; C9-O10-C11-C12 87° | 2.51 |

## C(=C/C=C\[C@H]1CO1)/C=C\Oc1ccccc1

| conformer | shape | relative energy (kJ/mol) |
| --- | --- | --- |
| 1 | C1-C2-C3-C4 -177°; C3-C4-C5-C6 150°; C2-C1-C8-C9 -179°; C8-C9-O10-C11 -156°; C9-O10-C11-C12 -151° | 0.00 |
| 2 | C1-C2-C3-C4 -177°; C3-C4-C5-C6 147°; C2-C1-C8-C9 -178°; C8-C9-O10-C11 -153°; C9-O10-C11-C12 30° | 0.03 |
| 3 | C1-C2-C3-C4 177°; C3-C4-C5-C6 -60°; C2-C1-C8-C9 178°; C8-C9-O10-C11 157°; C9-O10-C11-C12 -32° | 6.25 |
| 4 | C1-C2-C3-C4 175°; C3-C4-C5-C6 -51°; C2-C1-C8-C9 178°; C8-C9-O10-C11 152°; C9-O10-C11-C12 -29° | 6.28 |
| 5 | C1-C2-C3-C4 -179°; C3-C4-C5-C6 77°; C2-C1-C8-C9 -178°; C8-C9-O10-C11 -153°; C9-O10-C11-C12 31° | 6.81 |